Computed heats of reaction (isolated molecules, 298.15 K, ±0.7 kcal/mol):

reaction	reaction enthalpy (kcal/mol)
CC(C)(C)C(N)C(=O)NCCN + water (O) = CC(C)(C)C(N)C(=O)O + NCCN	8.3
CC(C)(C)C(N)C(=O)NCCO = CC(C)(C)C(N)C(=O)NCC=O + hydrogen ([H][H])	19.2
CC(C)(C)C(N)C(=O)NCCl + water (O) = CC(C)(C)C(N)C(=O)NCO + hydrogen chloride (Cl)	1.6
CC(C)(C)C(N)C(=O)NCO + methane (C) = CC(=O)NCO + CC(C)(C)CN	5.4
CC(C)(C)C(N)C(=O)NCc1ccc(F)cc1 + methane (C) = CC(=O)NCc1ccc(F)cc1 + CC(C)(C)CN	6.3